Conformers (calculated, gas phase, atoms numbered as in the SMILES, hydrogens last, machine-learned potential, ±0.1 kcal/mol):

C[C@]1(C(=O)NCOc2ncnc(CCO)c2/C=N\O)CCCO1:

conformer,shape,ΔE (kcal/mol)
1,C1-C2-C3-O4 -79°; C2-C3-N5-C6 173°; C3-N5-C6-O7 -82°; N5-C6-O7-C8 -66°; C6-O7-C8-N9 -3°; hydrogen bond O15-H···N11 2.05 Å,0.00
2,C1-C2-C3-O4 -71°; C2-C3-N5-C6 169°; C3-N5-C6-O7 -83°; N5-C6-O7-C8 -66°; C6-O7-C8-N9 -5°; hydrogen bond O15-H···N11 2.04 Å,0.12
3,C1-C2-C3-O4 -69°; C2-C3-N5-C6 176°; C3-N5-C6-O7 -91°; N5-C6-O7-C8 175°; C6-O7-C8-N9 2°; hydrogen bond O15-H···N11 2.04 Å,2.68
4,C1-C2-C3-O4 -64°; C2-C3-N5-C6 -172°; C3-N5-C6-O7 85°; N5-C6-O7-C8 -173°; C6-O7-C8-N9 -3°; hydrogen bond O15-H···N11 2.04 Å,2.71
5,C1-C2-C3-O4 -77°; C2-C3-N5-C6 168°; C3-N5-C6-O7 -84°; N5-C6-O7-C8 -180°; C6-O7-C8-N9 -1°; hydrogen bond N5-H···O23 2.10 Å,4.61

C[C@]1(C(=O)Nc2cc3ccccc3nn2)C[C@H]2CCC[C@H]21:

conformer,shape,ΔE (kcal/mol)
1,C1-C2-C3-O4 -124°; C2-C3-N5-C6 174°; C3-N5-C6-C7 7°,0.00
2,C1-C2-C3-O4 73°; C2-C3-N5-C6 177°; C3-N5-C6-C7 -1°,0.28
3,C1-C2-C3-O4 76°; C2-C3-N5-C6 174°; C3-N5-C6-C7 5°,0.31
4,C1-C2-C3-O4 -106°; C2-C3-N5-C6 180°; C3-N5-C6-C7 3°,1.98

C[C@]1(C(=O)Nc2cc3ccccc3nn2)C[C@H]2CCC[C@@H]21:

conformer,shape,ΔE (kcal/mol)
1,C1-C2-C3-O4 -91°; C2-C3-N5-C6 -176°; C3-N5-C6-C7 -3°,0.00
2,C1-C2-C3-O4 95°; C2-C3-N5-C6 179°; C3-N5-C6-C7 0°,0.46
3,C1-C2-C3-O4 -174°; C2-C3-N5-C6 179°; C3-N5-C6-C7 1°,0.66
4,C1-C2-C3-O4 139°; C2-C3-N5-C6 -177°; C3-N5-C6-C7 1°,0.99

C[C@]1(C(=O)Nc2ccnnn2)CCCN1CC(=O)c1ccsc1:

conformer,shape,ΔE (kcal/mol)
1,C1-C2-C3-O4 -33°; C2-C3-N5-C6 -177°; C3-N5-C6-C7 -12°; C14-N15-C16-C17 167°; N15-C16-C17-O18 4°; hydrogen bond N5-H···N15 2.12 Å,0.00
2,C1-C2-C3-O4 -57°; C2-C3-N5-C6 -179°; C3-N5-C6-C7 1°; C14-N15-C16-C17 -62°; N15-C16-C17-O18 -3°; hydrogen bond N5-H···N15 2.04 Å,0.25
3,C1-C2-C3-O4 -36°; C2-C3-N5-C6 176°; C3-N5-C6-C7 1°; C14-N15-C16-C17 73°; N15-C16-C17-O18 3°; hydrogen bond N5-H···N15 2.10 Å,0.54
4,C1-C2-C3-O4 -34°; C2-C3-N5-C6 175°; C3-N5-C6-C7 0°; C14-N15-C16-C17 73°; N15-C16-C17-O18 1°; hydrogen bond N5-H···N15 2.10 Å,0.55
5,C1-C2-C3-O4 -61°; C2-C3-N5-C6 -178°; C3-N5-C6-C7 -1°; C14-N15-C16-C17 -62°; N15-C16-C17-O18 -5°; hydrogen bond N5-H···N15 2.05 Å,0.56

C[C@]1(C(=O)O)C[C@H](OC(F)(F)F)O[C@@H](S)C[C@H](C=O)[C@@H]1N:

conformer,shape,ΔE (kcal/mol)
1,C1-C2-C3-O4 -97°; C2-C3-O5-H25 -176°; C6-C7-O8-C9 143°; C7-O8-C9-F10 174°; O13-C14-S15-H30 -73°,0.00
2,C1-C2-C3-O4 -78°; C2-C3-O5-H25 -177°; C6-C7-O8-C9 155°; C7-O8-C9-F10 66°; O13-C14-S15-H30 -54°,0.36
3,C1-C2-C3-O4 -109°; C2-C3-O5-H25 -177°; C6-C7-O8-C9 162°; C7-O8-C9-F10 -56°; O13-C14-S15-H30 -70°; hydrogen bond N21-H···O13 2.29 Å,1.30
4,C1-C2-C3-O4 79°; C2-C3-O5-H25 177°; C6-C7-O8-C9 162°; C7-O8-C9-F10 65°; O13-C14-S15-H30 -70°,2.94
5,C1-C2-C3-O4 -79°; C2-C3-O5-H25 -177°; C6-C7-O8-C9 151°; C7-O8-C9-F10 63°; O13-C14-S15-H30 92°,3.41

C[C@]1(C(=O)O)C[C@H](OC(F)(F)F)O[C@@H](S)C[C@@H](C=O)[C@@H]1N:

conformer,shape,ΔE (kcal/mol)
1,C1-C2-C3-O4 161°; C2-C3-O5-H25 -176°; C6-C7-O8-C9 173°; C7-O8-C9-F10 -42°; O13-C14-S15-H30 -57°,0.00
2,C1-C2-C3-O4 8°; C2-C3-O5-H25 -179°; C6-C7-O8-C9 156°; C7-O8-C9-F10 -57°; O13-C14-S15-H30 -52°; hydrogen bond N21-H···O19 2.26 Å,0.11
3,C1-C2-C3-O4 154°; C2-C3-O5-H25 -176°; C6-C7-O8-C9 146°; C7-O8-C9-F10 174°; O13-C14-S15-H30 -178°; hydrogen bond N21-H···O19 2.25 Å,2.13
4,C1-C2-C3-O4 -102°; C2-C3-O5-H25 7°; C6-C7-O8-C9 145°; C7-O8-C9-F10 -63°; O13-C14-S15-H30 94°; hydrogen bond O5-H···N21 1.69 Å,3.48
5,C1-C2-C3-O4 -101°; C2-C3-O5-H25 8°; C6-C7-O8-C9 152°; C7-O8-C9-F10 180°; O13-C14-S15-H30 -61°; hydrogen bond O5-H···N21 1.69 Å; hydrogen bond N21-H···O19 2.09 Å,3.51